Computed positions (Å), a relaxed molecule. Atoms in no particular order

C1: at (2.632, -2.540, -0.394)
C2: at (-2.191, 1.410, 0.593)
C3: at (2.583, -0.165, 0.394)
O4: at (1.857, 0.879, 0.995)
H5: at (2.813, 0.711, 2.825)
C6: at (-1.664, -0.739, -0.622)
H7: at (1.208, -0.074, 2.728)
H8: at (3.534, -0.325, 0.917)
C9: at (-3.131, 0.950, -1.668)
H10: at (-1.482, -1.165, -1.609)
H11: at (-2.553, -1.199, -0.192)
H12: at (-3.353, 2.009, -1.806)
H13: at (0.174, 1.402, -0.770)
H14: at (1.333, 1.693, 2.765)
H15: at (2.798, 0.159, -0.625)
H16: at (3.568, -2.730, 0.130)
H17: at (-2.956, 0.509, -2.651)
O18: at (0.624, -1.269, -0.420)
H19: at (-2.439, 2.464, 0.466)
C20: at (-1.910, 0.778, -0.768)
H21: at (-4.011, 0.474, -1.232)
H22: at (-0.465, 1.006, -2.372)
C23: at (1.830, -1.484, 0.333)
C24: at (-0.705, 1.462, -1.410)
H25: at (-3.032, 0.920, 1.086)
H26: at (-0.928, 2.517, -1.582)
O27: at (-0.589, -1.184, 1.480)
C28: at (-0.513, -1.081, 0.281)
H29: at (2.073, -3.471, -0.449)
C30: at (1.804, 0.781, 2.406)
H31: at (2.861, -2.213, -1.408)
H32: at (1.554, -1.819, 1.331)
H33: at (-1.327, 1.338, 1.252)

Bonds of each atom but hydrogen, with their lengths:
C1: H16 1.089, C23 1.512, H29 1.087, H31 1.090
C2: H19 1.090, C20 1.527, H25 1.091, H33 1.089
C3: O4 1.406, H8 1.097, H15 1.091, C23 1.520
O4: C3 1.406, C30 1.415
C6: H10 1.090, H11 1.089, C20 1.544, C28 1.502
C9: H12 1.091, H17 1.092, C20 1.527, H21 1.091
O18: C23 1.438, C28 1.349
C20: C2 1.527, C6 1.544, C9 1.527, C24 1.527
C23: C1 1.512, C3 1.520, O18 1.438, H32 1.088
C24: H13 1.089, C20 1.527, H22 1.091, H26 1.092
O27: C28 1.206
C28: C6 1.502, O18 1.349, O27 1.206
C30: O4 1.415, H5 1.095, H7 1.091, H14 1.087

Double bond: O27=C28

SMILES: COC[C@H](C)OC(=O)CC(C)(C)C

Atoms in the order of the SMILES: C30, O4, C3, C23, C1, O18, C28, O27, C6, C20, C24, C2, C9